Calculated geometry (gas phase, Å, at the energy minimum)

28
C11H16O
C -1.422 -0.092 -0.378
C 3.651 0.163 0.446
H -0.293 1.736 -0.547
H 3.801 -1.683 -0.641
C 2.796 1.028 1.120
H 0.045 -0.232 -1.976
C -2.871 -0.518 -0.147
H -0.708 -1.805 0.697
H -3.532 -0.066 -0.889
C 1.786 -1.289 -0.019
H -2.969 -1.601 -0.227
C 0.915 -0.424 0.645
H -1.631 -0.156 -2.532
H 1.397 -2.199 -0.458
H 0.776 1.410 1.745
O -1.658 2.015 0.900
C -0.556 -0.723 0.732
H -1.001 -1.645 -1.828
C -0.973 -0.557 -1.759
C 1.440 0.735 1.220
H 4.705 0.391 0.368
H 3.185 1.930 1.572
H -0.936 -0.373 1.693
H -1.948 1.844 -1.148
C 3.142 -1.000 -0.122
H -2.602 1.913 1.035
H -3.218 -0.233 0.847
C -1.320 1.432 -0.350
SMILES: CC(C)(CO)Cc1ccccc1

23
C6H12O4S
H 1.761 -1.733 -1.769
O 0.176 0.617 -2.558
C -0.878 -1.472 -1.151
H 0.255 2.526 1.255
H -0.144 -1.339 1.452
C -0.418 2.133 2.012
H -0.678 -1.724 -2.189
C 0.292 -0.688 -0.561
C 1.583 -1.509 -0.718
H 0.109 1.849 2.918
C 0.100 -0.414 0.932
S -1.238 0.716 1.354
O -1.905 1.121 0.147
O -1.990 0.107 2.413
H -1.210 2.842 2.240
H 2.443 -0.970 -0.323
H 0.414 1.482 -2.916
C 0.546 0.629 -1.270
H 1.482 -2.452 -0.181
H -1.803 -0.905 -1.101
H -1.001 -2.399 -0.590
H 1.006 0.006 1.367
O 1.099 1.575 -0.762
SMILES: CC(C)(CS(C)(=O)=O)C(=O)O